**Vibrations, computed (isolated molecules, harmonic)**

NC[C@H](C(=O)O)[C@@H]1Cc2nsnc2[C@H]1N, C8H12N4O2S:

Vibrational wavenumbers, cm⁻¹: 38, 50, 94, 131, 154, 179, 198, 257, 276, 299, 309, 321, 384, 404, 432, 496, 498, 523, 532, 590, 649, 678, 714, 755, 787, 802, 811, 823, 856, 875, 926, 957, 988, 1008, 1027, 1038, 1074, 1093, 1125, 1132, 1149, 1180, 1214, 1223, 1263, 1282, 1301, 1306, 1327, 1347, 1372, 1391, 1401, 1425, 1435, 1468, 1496, 1512, 1540, 1571, 1660, 1669, 1806, 3004, 3009, 3050, 3061, 3064, 3066, 3084, 3120, 3405, 3483, 3563, 3582
Zero-point energy: 136.0 kcal/mol
Entropy at 298.15 K (vibrations below 60 cm^-1 counted as 60): 476.6 J/(mol K)
Rotational constants (GHz): 1.098, 0.342, 0.302

NC[C@H]([C@@H]1CCOCS1)[C@@H]1C[C@H](CCO)CNCS1, C13H26N2O2S2:

Vibrational wavenumbers, cm⁻¹: 24, 41, 54, 62, 84, 87, 110, 126, 138, 162, 198, 215, 225, 250, 259, 267, 279, 287, 300, 321, 345, 356, 362, 387, 424, 430, 438, 479, 489, 498, 530, 580, 635, 660, 694, 730, 754, 783, 835, 856, 866, 879, 892, 912, 916, 921, 956, 972, 987, 994, 1001, 1017, 1021, 1045, 1068, 1085, 1094, 1105, 1118, 1125, 1139, 1150, 1165, 1180, 1205, 1212, 1218, 1228, 1242, 1247, 1260, 1277, 1281, 1296, 1304, 1318, 1321, 1326, 1330, 1339, 1344, 1354, 1364, 1372, 1388, 1396, 1398, 1401, 1413, 1414, 1426, 1460, 1472, 1475, 1477, 1482, 1494, 1504, 1506, 1520, 1522, 1526, 1663, 2930, 2982, 2996, 2996, 2998, 3006, 3016, 3022, 3030, 3034, 3039, 3046, 3049, 3061, 3070, 3075, 3090, 3096, 3102, 3109, 3114, 3130, 3485, 3532, 3568, 3846
Zero-point energy: 249.6 kcal/mol
Entropy at 298.15 K (vibrations below 60 cm^-1 counted as 60): 612.9 J/(mol K)
Rotational constants (GHz): 0.436, 0.217, 0.165